Computed bonds broken and formed (gas phase, 298.15 K, bond dissociation enthalpies in kJ/mol, ±3 kJ/mol):

O=C(CCO)C(=O)Cc1ccccc1 + F → FCc1ccccc1 + O=CC(=O)CCO; broken C-C in O=C(CCO)C(=O)Cc1ccccc1 301.3, F-H in F 570.3; formed C-F in FCc1ccccc1 414.0, C-H in O=CC(=O)CCO 370.0; ΔH 871.6 - 784.0 = 87.6 kJ/mol

CSc1ccc(O)cc1 + O → CSc1ccc(OO)cc1 + [H][H]; broken O-H in CSc1ccc(O)cc1 347.3, O-H in O 496.4; formed O-O in CSc1ccc(OO)cc1 75.6, H-H in [H][H] 435.4; ΔH 843.7 - 511.0 = 332.7 kJ/mol

CC(C)(C)C(=O)Cc1ccc(Cl)cc1 + Cl → CC(C)(C)C(=O)Cc1ccc(Cl)c(Cl)c1 + [H][H]; broken C-H in CC(C)(C)C(=O)Cc1ccc(Cl)cc1 478.3, Cl-H in Cl 431.1; formed C-Cl in CC(C)(C)C(=O)Cc1ccc(Cl)c(Cl)c1 403.7, H-H in [H][H] 435.4; ΔH 909.4 - 839.1 = 70.3 kJ/mol